Electron affinities of radicals (computed, gas phase, 298.15 K, ±0.02 eV):

| radical | anion | electron affinity (eV) |
| --- | --- | --- |
| FC(F)C1=C[N]N=N1 | FC(F)c1c[n-]nn1 | 4.014 |
| O=C1[CH]C(c2ccccc2)N1 | O=C1[CH-]C(c2ccccc2)N1 | 1.954 |
| O=C1CC(c2ccccc2)[N]1 | O=C1CC(c2ccccc2)[N-]1 | 3.012 |
| O=C([CH]F)C=CCBr | O=C(C=CCBr)[CH-]F | 2.300 |
| [O]B(O)c1csnn1 | [O-]B(O)c1csnn1 | 3.600 |
| CO[C](O)C(=O)OC[N+](=O)[O-] | CO[C-](O)C(=O)OC[N+](=O)[O-] | 1.664 |
| COC([O])C(=O)OC[N+](=O)[O-] | COC([O-])C(=O)OC[N+](=O)[O-] | 3.279 |
| CN(C)[CH]C(=O)SCO | CN(C)[CH-]C(=O)SCO | 1.761 |
| C=C(C)CC([NH])CC#N | C=C(C)CC([NH-])CC#N | 1.632 |
| C=C(C)CC(N)[CH]C#N | C=C(C)CC(N)[CH-]C#N | 1.626 |
| COC(=O)c1cc(C[NH])no1 | COC(=O)c1cc(C[NH-])no1 | 1.410 |